Computed conformers (gas phase, atoms numbered as in the SMILES, hydrogens last, machine-learned potential, ±0.1 kcal/mol)

**O=C(N[C@@H]1CC[C@H]2CCSCNC[C@@H]2C1)[C@@H]1CCCCS1**

conformer	shape	energy above the lowest (kcal/mol)
1	O1-C2-N3-C4 7°; C2-N3-C4-C5 -160°; O1-C2-C16-C17 -9°; N3 on C4 equatorial; C8 on C7 equatorial; C13 on C14 equatorial; C2 on C16 equatorial	0.00
2	O1-C2-N3-C4 1°; C2-N3-C4-C5 -159°; O1-C2-C16-C17 -88°; N3 on C4 equatorial; C8 on C7 equatorial; C13 on C14 equatorial; C2 on C16 equatorial	0.06
3	O1-C2-N3-C4 7°; C2-N3-C4-C5 -161°; O1-C2-C16-C17 -9°; N3 on C4 equatorial; C8 on C7 equatorial; C13 on C14 equatorial; C2 on C16 equatorial	1.88
4	O1-C2-N3-C4 -171°; C2-N3-C4-C5 -152°; O1-C2-C16-C17 19°; N3 on C4 equatorial; C8 on C7 equatorial; C13 on C14 equatorial; C2 on C16 equatorial	3.38

**Cc1c(C=O)ccn1C[C@@H]1CN[C@@H]1NC(=O)N[C@@H]1CC[C@H](Cl)C1**

conformer	shape	energy above the lowest (kcal/mol)
1	C2-C3-C4-O5 1°; C7-N8-C9-C10 -67°; N8-C9-C10-C11 -69°; N12-C13-N14-C15 128°; C13-N14-C15-O16 12°	0.00
2	C2-C3-C4-O5 180°; C7-N8-C9-C10 -66°; N8-C9-C10-C11 -65°; N12-C13-N14-C15 -167°; C13-N14-C15-O16 -10°	0.84
3	C2-C3-C4-O5 177°; C7-N8-C9-C10 -5°; N8-C9-C10-C11 175°; N12-C13-N14-C15 156°; C13-N14-C15-O16 -4°	2.14
4	C2-C3-C4-O5 0°; C7-N8-C9-C10 -67°; N8-C9-C10-C11 -70°; N12-C13-N14-C15 128°; C13-N14-C15-O16 13°	2.43
5	C2-C3-C4-O5 0°; C7-N8-C9-C10 94°; N8-C9-C10-C11 -74°; N12-C13-N14-C15 131°; C13-N14-C15-O16 13°	2.60

**Cc1c(C=O)ccn1C[C@@H]1CN[C@@H]1NC(=O)N[C@H]1CC[C@@H](Cl)C1**

conformer	shape	energy above the lowest (kcal/mol)
1	C2-C3-C4-O5 -169°; C7-N8-C9-C10 -116°; N8-C9-C10-C11 144°; N12-C13-N14-C15 142°; C13-N14-C15-O16 -13°	0.00
2	C2-C3-C4-O5 -9°; C7-N8-C9-C10 -73°; N8-C9-C10-C11 58°; N12-C13-N14-C15 114°; C13-N14-C15-O16 -4°	2.77
3	C2-C3-C4-O5 176°; C7-N8-C9-C10 53°; N8-C9-C10-C11 153°; N12-C13-N14-C15 77°; C13-N14-C15-O16 4°	3.00
4	C2-C3-C4-O5 1°; C7-N8-C9-C10 -82°; N8-C9-C10-C11 -138°; N12-C13-N14-C15 168°; C13-N14-C15-O16 13°	3.10
5	C2-C3-C4-O5 179°; C7-N8-C9-C10 -55°; N8-C9-C10-C11 -173°; N12-C13-N14-C15 139°; C13-N14-C15-O16 2°	4.93

**Cc1c(C=O)ccn1C[C@@H]1CN[C@@H]1NC(=O)N[C@H]1CC[C@H](Cl)C1**

conformer	shape	energy above the lowest (kcal/mol)
1	C2-C3-C4-O5 -4°; C7-N8-C9-C10 -126°; N8-C9-C10-C11 153°; N12-C13-N14-C15 174°; C13-N14-C15-O16 -20°	0.00
2	C2-C3-C4-O5 0°; C7-N8-C9-C10 -67°; N8-C9-C10-C11 -68°; N12-C13-N14-C15 127°; C13-N14-C15-O16 15°	3.09
3	C2-C3-C4-O5 2°; C7-N8-C9-C10 101°; N8-C9-C10-C11 -74°; N12-C13-N14-C15 129°; C13-N14-C15-O16 14°	3.22
4	C2-C3-C4-O5 0°; C7-N8-C9-C10 96°; N8-C9-C10-C11 -74°; N12-C13-N14-C15 138°; C13-N14-C15-O16 14°	3.26
5	C2-C3-C4-O5 173°; C7-N8-C9-C10 18°; N8-C9-C10-C11 163°; N12-C13-N14-C15 -44°; C13-N14-C15-O16 5°; hydrogen bond N12-H···O16 2.19 Å	4.28

**CS(=O)(=O)[SiH2]OCCN**

conformer	shape	energy above the lowest (kcal/mol)
1	C1-S2-Si5-O6 -105°; S2-Si5-O6-C7 -75°; Si5-O6-C7-C8 -19°; O6-C7-C8-N9 43°; C7-C8-N9-H19 -164°; hydrogen bond N9-H···O4 2.23 Å	0.00
2	C1-S2-Si5-O6 -65°; S2-Si5-O6-C7 -62°; Si5-O6-C7-C8 126°; O6-C7-C8-N9 -64°; C7-C8-N9-H19 -57°	6.11
3	C1-S2-Si5-O6 -178°; S2-Si5-O6-C7 67°; Si5-O6-C7-C8 -128°; O6-C7-C8-N9 63°; C7-C8-N9-H19 -64°	7.98
4	C1-S2-Si5-O6 65°; S2-Si5-O6-C7 72°; Si5-O6-C7-C8 172°; O6-C7-C8-N9 -63°; C7-C8-N9-H19 -178°	8.09
5	C1-S2-Si5-O6 65°; S2-Si5-O6-C7 66°; Si5-O6-C7-C8 -120°; O6-C7-C8-N9 -58°; C7-C8-N9-H19 52°	8.27

**N#CC[C@@H](F)CC=O**

conformer	shape	energy above the lowest (kcal/mol)
1	C2-C3-C4-F5 -69°; C3-C4-C6-C7 69°; C4-C6-C7-O8 0°	0.00
2	C2-C3-C4-F5 177°; C3-C4-C6-C7 170°; C4-C6-C7-O8 -14°	1.39
3	C2-C3-C4-F5 62°; C3-C4-C6-C7 71°; C4-C6-C7-O8 -2°	1.42
4	C2-C3-C4-F5 179°; C3-C4-C6-C7 -59°; C4-C6-C7-O8 11°	1.70
5	C2-C3-C4-F5 175°; C3-C4-C6-C7 179°; C4-C6-C7-O8 136°	2.14